# Computed electron affinities of radicals (isolated molecules, 298.15 K, machine-learned potential, ±2 kJ/mol)

radical                            anion                               electron affinity (kJ/mol)
[CH2]C(=O)Nc1ccc2ccc(C(C)=O)cc2n1  [CH2-]C(=O)Nc1ccc2ccc(C(C)=O)cc2n1  229.6
CC(=O)[N]c1ccc2ccc(C(C)=O)cc2n1    CC(=O)[N-]c1ccc2ccc(C(C)=O)cc2n1    316.4
[CH2]C(=O)c1ccc2ccc(NC(C)=O)nc2c1  [CH2-]C(=O)c1ccc2ccc(NC(C)=O)nc2c1  218.5
CC([SiH3])C[O]                     CC([SiH3])C[O-]                     199.4
O=C[C](O)CC(=O)CCCl                O=C[C-](O)CC(=O)CCCl                188.0
[O]C(C=O)CC(=O)CCCl                O=CC([O-])CC(=O)CCCl                299.4
O=CC(O)[CH]C(=O)CCCl               O=CC(O)[CH-]C(=O)CCCl               257.4
O=CC(O)CC(=O)[CH]CCl               O=CC(O)CC(=O)[CH-]CCl               288.5
[CH2]C(=O)NCC#CS(C)(=O)=O          [CH2-]C(=O)NCC#CS(C)(=O)=O          222.2
CC(=O)[N]CC#CS(C)(=O)=O            CC(=O)[N-]CC#CS(C)(=O)=O            343.7
[CH2]S(=O)(=O)C#CCNC(C)=O          [CH2-]S(=O)(=O)C#CCNC(C)=O          267.6
C(=Cc1ccccc1)C1=NN=N[N]1           C(=Cc1nnn[n-]1)c1ccccc1             356.6
CC([NH])N=O                        CC([NH-])N=O                        173.9
O=[N+]([O-])C1CCC[N]C1             O=[N+]([O-])C1CCC[N-]C1             154.8
COC(=O)[C]1CCCC(N)C1               COC(=O)[C-]1CCCC(N)C1               148.8
COC(=O)C1CCCC([NH])C1              COC(=O)C1CCCC([NH-])C1              108.6
C=C(COC=C[O])[N+](=O)[O-]          C=C(COC=C[O-])[N+](=O)[O-]          207.2